## Calculated geometry (gas phase, Å, at the energy minimum)

29
C8H14N4O2S
C 1.464 -2.921 2.681
C 0.130 0.728 2.413
N -0.609 1.213 -0.604
H 2.035 -3.559 2.008
C 0.040 -0.768 2.377
C -2.720 0.570 -0.232
H -0.702 -1.200 3.038
H 0.373 1.080 3.416
H 2.006 -2.842 3.624
H 0.922 2.625 -1.712
C -1.175 0.806 -1.696
H 2.142 -0.999 1.849
O -2.453 0.414 -1.573
C -1.618 1.077 0.358
H 1.320 0.390 -2.333
N 0.154 -1.472 1.090
O -0.905 -0.416 -3.612
C 1.246 -1.568 2.071
H 0.898 1.087 1.728
N 1.184 2.423 -2.667
H 0.505 -3.400 2.867
H 0.395 -0.799 0.369
S -1.429 1.574 2.016
N -0.644 0.836 -2.975
H 0.729 3.091 -3.273
H -1.526 -0.182 -4.307
H 1.109 0.859 -4.029
C 0.817 1.085 -3.008
H -3.688 0.268 0.115

Structure: C[C@H]1N[C@@H]1CSc1coc(N(O)CN)n1